# Computed electron affinities of radicals (gas phase, 298.15 K, from a machine-learned potential, ±0.5 kcal/mol)

| radical | anion | electron affinity (kcal/mol) |
| --- | --- | --- |
| CSCN[CH]C(C)=O | CSCN[CH-]C(C)=O | 32.6 |
| CS(=O)(=O)[CH]NCC1CC1 | CS(=O)(=O)[CH-]NCC1CC1 | 33.5 |
| CS(=O)(=O)CN[CH]C#N | CS(=O)(=O)CN[CH-]C#N | 35.3 |
| CS(=O)(=O)CN[CH]C(N)=O | CS(=O)(=O)CN[CH-]C(N)=O | 35.4 |
| COC[N]Cc1ccccc1 | COC[N-]Cc1ccccc1 | 36.6 |
| CS(=O)(=O)[CH]NCC=O | CS(=O)(=O)[CH-]NCC=O | 39.6 |
| CS(=O)(=O)CN[CH]C(=O)O | CS(=O)(=O)CN[CH-]C(=O)O | 40.2 |
| CS(=O)(=O)[CH]NCC(N)=O | CS(=O)(=O)[CH-]NCC(N)=O | 42.2 |
| CS(=O)(=O)CN[CH]C=O | CS(=O)(=O)CN[CH-]C=O | 42.3 |
| CS(=O)(=O)[CH]NCCO | CS(=O)(=O)[CH-]NCCO | 43.4 |
| CS(=O)(=O)[CH]NCC(F)(F)F | CS(=O)(=O)[CH-]NCC(F)(F)F | 43.4 |
| CS(=O)(=O)[CH]NCC#N | CS(=O)(=O)[CH-]NCC#N | 48.0 |
| CS(=O)(=O)[CH]NCC(=O)O | CS(=O)(=O)[CH-]NCC(=O)O | 48.6 |
| CS(=O)(=O)[CH]NCS(C)(=O)=O | CS(=O)(=O)[CH-]NCS(C)(=O)=O | 49.5 |
| [CH2]C(=O)CNCSC | [CH2-]C(=O)CNCSC | 50.8 |
| CS(=O)(=O)C[N]CCO | CS(=O)(=O)C[N-]CCO | 50.9 |
| CS(=O)(=O)C[N]CC=O | CS(=O)(=O)C[N-]CC=O | 54.3 |
| [CH2]S(=O)(=O)CNCC1CC1 | [CH2-]S(=O)(=O)CNCC1CC1 | 54.7 |
| [CH2]S(=O)(=O)CNCC=O | [CH2-]S(=O)(=O)CNCC=O | 55.5 |
| CS(=O)(=O)C[N]CC(F)(F)F | CS(=O)(=O)C[N-]CC(F)(F)F | 56.2 |
| CS(=O)(=O)C[N]CC(N)=O | CS(=O)(=O)C[N-]CC(N)=O | 56.3 |
| [CH2]S(=O)(=O)CNCCO | [CH2-]S(=O)(=O)CNCCO | 59.1 |
| CS(=O)(=O)C[N]CC#N | CS(=O)(=O)C[N-]CC#N | 59.5 |
| [CH2]S(=O)(=O)CNCC(N)=O | [CH2-]S(=O)(=O)CNCC(N)=O | 60.8 |
| CS(=O)(=O)CNCC[O] | CS(=O)(=O)CNCC[O-] | 61.9 |
| [CH2]S(=O)(=O)CNCBr | [CH2-]S(=O)(=O)CNCBr | 63.0 |
| [CH2]S(=O)(=O)CNCS(C)(=O)=O | [CH2-]S(=O)(=O)CNCS(C)(=O)=O | 63.2 |
| [CH2]S(=O)(=O)CNCC(F)(F)F | [CH2-]S(=O)(=O)CNCC(F)(F)F | 63.4 |
| [CH2]S(=O)(=O)CNCC#N | [CH2-]S(=O)(=O)CNCC#N | 64.0 |
| [CH2]S(=O)(=O)CNCC(=O)O | [CH2-]S(=O)(=O)CNCC(=O)O | 65.2 |
| CS(=O)(=O)C[N]CS(C)(=O)=O | CS(=O)(=O)C[N-]CS(C)(=O)=O | 65.5 |
| CS(=O)(=O)CNCC([NH])=O | CS(=O)(=O)CNCC([NH-])=O | 75.8 |